A distorted molecule: computed positions (Å), displacements from the relaxed shape (Å), forces (eV/Å, ±0.009) and work on the way back, half of force times distance (eV); atoms in the order of the SMILES, hydrogens last

FC(F)/C=C/C=C\C=C/Cc1ccccc1

30
positions, displacements, forces, work
F -6.10 1.81 2.74 0.00 0.00 0.00 0.00 -0.01 0.00 0.00
C -5.37 0.72 2.37 0.00 0.00 0.00 -0.01 0.02 -0.01 0.00
F -5.86 -0.33 3.09 0.00 0.00 0.00 0.00 0.00 0.01 0.00
C -3.94 0.93 2.68 0.00 0.00 0.00 0.04 0.00 -0.03 0.00
C -3.00 0.87 1.72 0.00 0.00 0.00 -0.01 0.00 0.02 0.00
C -1.59 1.08 1.99 0.00 0.00 0.00 0.00 0.01 0.01 0.00
C -0.60 1.04 1.07 0.00 0.00 0.00 -0.02 -0.01 0.01 0.00
C -0.76 0.76 -0.35 0.00 0.00 0.00 0.00 0.01 0.02 0.00
C 0.22 0.74 -1.26 0.00 0.00 0.00 0.01 -0.01 -0.03 0.00
C 1.68 0.99 -1.04 0.00 0.00 0.00 0.00 -0.02 0.04 0.00
C 2.49 -0.25 -1.35 0.00 0.00 0.00 0.19 -0.35 -0.03 0.00
C 2.49 -1.33 -0.46 0.00 0.00 0.00 0.72 -2.32 0.69 0.00
C 3.21 -2.58 -0.66 0.00 -0.10 0.09 0.06 8.62 -7.26 0.76
C 3.95 -2.57 -1.92 0.00 0.00 0.00 -0.73 -1.04 2.11 0.00
C 3.95 -1.50 -2.81 0.00 0.00 0.00 -0.21 -0.04 0.39 0.00
C 3.23 -0.35 -2.52 0.00 0.00 0.00 0.01 0.00 -0.01 0.00
H -5.56 0.52 1.32 0.00 0.00 0.00 0.00 0.00 0.01 0.00
H -3.69 1.13 3.71 0.00 0.00 0.00 0.00 0.00 0.01 0.00
H -3.31 0.66 0.71 0.00 0.00 0.00 0.00 0.00 0.00 0.00
H -1.32 1.29 3.01 0.00 0.00 0.00 0.00 -0.01 -0.02 0.00
H 0.41 1.22 1.42 0.00 0.00 0.00 0.00 0.00 -0.01 0.00
H -1.76 0.55 -0.70 0.00 0.00 0.00 0.00 0.00 0.00 0.00
H -0.05 0.50 -2.29 0.00 0.00 0.00 0.00 0.00 0.00 0.00
H 1.87 1.30 -0.01 0.00 0.00 0.00 0.00 0.00 0.00 0.00
H 2.01 1.80 -1.69 0.00 0.00 0.00 0.00 -0.03 0.01 0.00
H 1.91 -1.26 0.45 0.00 0.00 0.00 -0.13 0.22 0.04 0.00
H 3.21 -3.30 -0.05 0.00 0.00 0.00 -0.05 -4.98 4.21 0.00
H 4.51 -3.46 -2.15 0.00 0.00 0.00 0.13 -0.01 -0.23 0.00
H 4.52 -1.56 -3.73 0.00 0.00 0.00 0.00 -0.06 0.05 0.00
H 3.24 0.48 -3.22 0.00 0.00 0.00 0.00 0.00 -0.01 0.00

Sum of the work: 0.76 eV. Energy above the relaxed shape: 0.68 eV